Binding of pairs of molecules, calculated (gas phase, best geometry found, against the relaxed molecules far apart, ±0.1 kcal/mol)

pair	interaction energy (kcal/mol)
benzene, c1ccccc1 with chlorine, ClCl	-2.9

14
c1ccccc1 and ClCl, interaction energy -2.9 kcal/mol
C -0.494 -0.469 1.185
C -1.241 0.446 0.448
C -0.597 1.377 -0.361
C 0.792 1.393 -0.433
C 1.538 0.478 0.303
C 0.896 -0.453 1.112
H -0.994 -1.195 1.812
H -2.320 0.430 0.501
H -1.177 2.084 -0.937
H 1.291 2.114 -1.064
H 2.617 0.489 0.244
H 1.475 -1.167 1.680
Cl -0.937 -3.426 -2.989
Cl -0.850 -2.101 -1.500